## Enthalpies of isomers, calculated (gas phase, 298.15 K)

### C6H8FNO2 (±0.5 kcal/mol)

isomer: enthalpy above the lowest of these (kcal/mol)
CC#CN[C@@H](CF)C(=O)O: 50.4
O=CN1CC[C@@H](F)CC1=O: 0.0

### C9H11NO (±0.2 kcal/mol)

N#CC[C@@H]1CCC=C[C@@H]1C=O: 1.2
N#CC[C@@H]1CCC=C[C@H]1C=O: 0.0

### C13H19N2O2PS (±0.3 kcal/mol)

Cn1ccc(S(=O)(=O)[C@@H]2CCC[C@@H]2P(C)C)c1C#N: 3.6
Cn1ccc(S(=O)(=O)[C@@H]2CCC[C@H]2P(C)C)c1C#N: 0.0

### C14H21N3O2 (±0.3 kcal/mol)

COc1ccc(CO[C@@]23CCN[C@H]2CC3)cc1NN: 25.4
COc1ccc(CO[C@@]23CCN[C@@H]2CC3)cc1NN: 0.0

### C8H13NO3 (±0.5 kcal/mol)

C=C(C)CC(=O)O/N=C/COC: 65.5
COCC[C@@H](C)OC(=O)CC#N: 15.1
NCC(=O)OC(=O)CC1CCC1: 14.6
CC(=O)NCC(=O)OCC1CC1: 8.2
C=C(C)CC(=O)OC(=O)CCN: 7.8
C[C@@H](CCCO)OC(=O)CC#N: 5.7
CC(=O)NCOC(=O)CC1CC1: 5.6
C[C@@H](CCC#N)OC(=O)CCO: 2.4
C=CCCOC(=O)CNC(C)=O: 2.3
C[C@@H](CCO)OC(=O)CCC#N: 1.1
C[C@@H](CC#N)OC(=O)CCCO: 1.0
C=C(C)COC(=O)CNC(C)=O: 0.0

### C11H18N2 (±0.6 kcal/mol)

C[C@@H](CC(C)(C)C)c1ccnnc1: 21.4
CCc1cccc(NCN(C)C)c1: 11.6
CN(C)c1ccc(C(C)(C)C)nc1: 8.0
CC[C@@H](C)Cc1cc(CN)ccn1: 0.0

### C11H16N6O3S (±0.3 kcal/mol)

CN(C)[C@@H](Nc1cc(S)c([C@@H](O)CO)cn1)c1nnno1: 0.4
CN(C)[C@@H](Nc1cc(S)c([C@H](O)CO)cn1)c1nnno1: 0.0

### C7H10O (±0.4 kcal/mol)

O=C[C@@H]1[C@H]2CCC[C@@H]12: 2.7
OC1=C[C@@H]2CC[C@H]1C2: 0.0